Relaxed molecules, calculated positions (Å). Atoms in the order of the SMILES, hydrogens last

## C=C[C@@H](F)S/C=C\C(N)=O

Angles: C1–C2–C3 124°, C2–C3–F4 110°, C2–C3–S5 114°, F4–C3–S5 111°, C3–S5–C6 98°, S5–C6–C7 125°, C6–C7–C8 122°, C7–C8–N9 116°, C7–C8–O10 122°, N9–C8–O10 122°

atom x y z
C1 1.533 1.519 2.501
C2 1.994 1.043 1.347
C3 2.021 -0.406 0.995
F4 1.570 -1.164 2.060
S5 1.101 -0.806 -0.517
C6 -0.442 -0.169 -0.042
C7 -1.561 -0.206 -0.781
C8 -1.576 -0.806 -2.123
N9 -2.777 -0.794 -2.766
O10 -0.567 -1.267 -2.637
H11 1.156 0.859 3.268
H12 1.535 2.581 2.698
H13 2.374 1.703 0.579
H14 3.038 -0.730 0.766
H15 -0.466 0.279 0.942
H16 -2.469 0.219 -0.374
H17 -2.842 -1.291 -3.635
H18 -3.620 -0.563 -2.279

## N#C[C@@H](CCCO)c1ccc(F)cc1

Angles: N1–C2–C3 177°, C2–C3–C4 110°, C2–C3–C8 112°, C4–C3–C8 111°, C3–C4–C5 116°, C4–C5–C6 115°, C5–C6–O7 114°, C3–C8–C9 122°, C3–C8–C14 119°, C9–C8–C14 119°, C8–C9–C10 121°, C9–C10–C11 119°, C10–C11–F12 119°, C10–C11–C13 122°, F12–C11–C13 119°, C11–C13–C14 118°, C8–C14–C13 121°

atom x y z
N1 -0.339 -1.081 -2.862
C2 -0.266 -0.543 -1.841
C3 -0.231 0.110 -0.529
C4 -1.114 -0.674 0.466
C5 -2.532 -0.975 -0.008
C6 -3.397 0.245 -0.272
O7 -2.945 1.036 -1.363
C8 1.180 0.247 -0.003
C9 2.144 -0.733 -0.230
C10 3.415 -0.619 0.321
C11 3.701 0.487 1.100
F12 4.928 0.604 1.634
C13 2.771 1.480 1.343
C14 1.506 1.350 0.782
H15 -0.663 1.100 -0.676
H16 -0.604 -1.611 0.698
H17 -1.143 -0.093 1.390
H18 -2.497 -1.593 -0.909
H19 -3.027 -1.576 0.758
H20 -3.385 0.911 0.592
H21 -4.433 -0.067 -0.433
H22 -2.961 0.494 -2.156
H23 1.909 -1.586 -0.852
H24 4.175 -1.365 0.148
H25 3.041 2.331 1.950
H26 0.766 2.122 0.956